**Calculated reaction enthalpies from bond strengths (isolated molecules, 298.15 K, bond dissociation enthalpies in kJ/mol, ±2 kJ/mol)**

ONCC1CCCC1 + hydrogen fluoride, F → fluoromethylcyclopentane, FCC1CCCC1 + hydroxylamine, NO: ΔH 35.4 kJ/mol
  broken: C-N in ONCC1CCCC1 292.2, F-H in hydrogen fluoride, F 570.3
  formed: C-F in fluoromethylcyclopentane, FCC1CCCC1 472.3, N-H in hydroxylamine, NO 354.8